## Calculated vibrations (gas phase, harmonic)

### C[C@H]1CCNCCC[C@H]1C(C)(C)CNC(=O)[C@]12CCC[C@@H]1NC2, C19H35N3O

Vibrational wavenumbers, cm⁻¹: 16, 24, 31, 45, 47, 74, 95, 108, 138, 162, 178, 202, 214, 226, 232, 243, 251, 273, 298, 306, 315, 330, 338, 350, 366, 403, 412, 422, 425, 429, 449, 455, 473, 504, 525, 550, 582, 619, 656, 684, 693, 712, 754, 765, 768, 777, 804, 813, 839, 840, 867, 871, 886, 887, 914, 917, 946, 953, 959, 964, 968, 978, 989, 1007, 1011, 1021, 1028, 1041, 1051, 1053, 1075, 1086, 1089, 1100, 1131, 1142, 1167, 1177, 1178, 1189, 1191, 1206, 1215, 1219, 1221, 1235, 1239, 1249, 1253, 1260, 1275, 1284, 1295, 1302, 1307, 1325, 1332, 1341, 1342, 1346, 1352, 1366, 1372, 1381, 1391, 1394, 1397, 1403, 1406, 1414, 1418, 1425, 1428, 1453, 1476, 1476, 1477, 1480, 1482, 1484, 1491, 1496, 1496, 1504, 1505, 1506, 1509, 1515, 1517, 1522, 1536, 1582, 1714, 2959, 2971, 2977, 3006, 3016, 3026, 3028, 3032, 3036, 3037, 3044, 3055, 3057, 3059, 3060, 3064, 3068, 3072, 3077, 3078, 3097, 3100, 3105, 3108, 3109, 3112, 3117, 3117, 3124, 3133, 3144, 3159, 3513, 3518, 3583
Zero-point energy: 1396 kJ/mol
Entropy at 298.15 K (vibrations below 60 cm^-1 counted as 60): 657.9 J/(mol K)
Rotational constants (GHz): 0.619, 0.120, 0.114

### COC[C@H](N)CCc1ccccc1, C11H17NO

Vibrational wavenumbers, cm⁻¹: 25, 38, 52, 95, 115, 140, 178, 209, 239, 284, 324, 360, 369, 410, 412, 472, 501, 538, 592, 629, 711, 755, 776, 832, 859, 888, 917, 935, 960, 985, 987, 1004, 1018, 1024, 1049, 1056, 1084, 1119, 1146, 1171, 1178, 1185, 1199, 1203, 1223, 1232, 1247, 1271, 1295, 1325, 1337, 1356, 1372, 1400, 1413, 1452, 1478, 1481, 1486, 1500, 1504, 1507, 1522, 1533, 1632, 1653, 1656, 2976, 2983, 2995, 3022, 3026, 3041, 3051, 3075, 3088, 3139, 3163, 3166, 3185, 3194, 3207, 3502, 3583
Zero-point energy: 696 kJ/mol
Entropy at 298.15 K (vibrations below 60 cm^-1 counted as 60): 481.8 J/(mol K)
Rotational constants (GHz): 1.432, 0.368, 0.352

### CS[C@]1(CCO)[C@@H](C)CN(CO)[C@@H]1S(=O)(=O)CCl, C10H20ClNO4S2

Vibrational wavenumbers, cm⁻¹: 27, 42, 60, 73, 89, 95, 112, 135, 142, 161, 168, 182, 194, 214, 232, 234, 251, 258, 273, 283, 290, 306, 317, 332, 376, 390, 403, 472, 494, 506, 526, 550, 594, 640, 716, 736, 740, 772, 815, 840, 891, 894, 914, 935, 958, 976, 978, 990, 1058, 1062, 1073, 1089, 1119, 1134, 1142, 1145, 1157, 1167, 1181, 1204, 1229, 1236, 1247, 1257, 1264, 1269, 1298, 1314, 1326, 1351, 1352, 1360, 1364, 1379, 1398, 1418, 1419, 1430, 1461, 1464, 1478, 1488, 1505, 1509, 1513, 1533, 1543, 1548, 2961, 2973, 3014, 3027, 3039, 3050, 3052, 3064, 3068, 3080, 3098, 3101, 3114, 3116, 3121, 3143, 3148, 3190, 3718, 3853
Zero-point energy: 819 kJ/mol
Entropy at 298.15 K (vibrations below 60 cm^-1 counted as 60): 620.4 J/(mol K)
Rotational constants (GHz): 0.375, 0.288, 0.264

### O=C(O)c1cccnc1Br, C6H4BrNO2

Vibrational wavenumbers, cm⁻¹: 41, 101, 158, 194, 278, 304, 409, 412, 480, 546, 607, 634, 682, 740, 776, 806, 835, 981, 1006, 1058, 1077, 1140, 1150, 1218, 1256, 1277, 1374, 1444, 1478, 1602, 1626, 1817, 3189, 3212, 3225, 3773
Zero-point energy: 245 kJ/mol
Entropy at 298.15 K (vibrations below 60 cm^-1 counted as 60): 392.6 J/(mol K)
Rotational constants (GHz): 1.209, 0.931, 0.539